Bonds broken and formed, calculated (gas phase, 298.15 K, bond dissociation enthalpies in kJ/mol, from a machine-learned potential, ±2 kJ/mol)

NC(=O)CN=CBr + CCl (chloromethane) → CC(N)=O (acetamide) + ClCN=CBr; broken C-C in NC(=O)CN=CBr 319.7, C-Cl in CCl (chloromethane) 349.7; formed C-C in CC(N)=O (acetamide) 366.9, C-Cl in ClCN=CBr 292.5; ΔH 669.4 - 659.4 = 10.0 kJ/mol